**Geometry and vibrations, calculated (isolated molecules, Å, at the energy minimum)**

**O=C(O)[C@H](NCCO)C(F)F, C5H9F2NO3**

20
O=C(O)[C@H](NCCO)C(F)F
N 0.231 -0.271 -0.812
H -0.784 0.719 -2.322
C 0.159 -0.515 0.609
F 1.095 -2.659 0.369
C 1.289 -1.462 0.979
H 2.252 -1.068 0.660
O -1.937 -1.662 0.287
O 1.408 2.113 -1.720
O -1.449 -0.871 2.331
C -0.596 0.854 -1.259
H -1.566 0.893 -0.749
H -0.407 2.982 -1.475
H 1.740 1.218 -1.588
C -1.190 -1.091 1.034
H 0.300 2.353 0.011
H 0.330 0.410 1.160
C 0.162 2.152 -1.058
H -0.059 -1.115 -1.289
H -2.298 -1.292 2.522
F 1.320 -1.688 2.311

Frequencies (harmonic, cm-1): 37, 48, 66, 80, 140, 153, 183, 227, 316, 369, 382, 477, 503, 511, 551, 577, 635, 670, 778, 817, 884, 900, 930, 1039, 1052, 1099, 1118, 1150, 1173, 1179, 1195, 1242, 1291, 1304, 1326, 1374, 1376, 1395, 1401, 1434, 1446, 1501, 1525, 1526, 1821, 2990, 3005, 3095, 3099, 3109, 3121, 3537, 3762, 3769
Zero-point energy: 98.2 kcal/mol
Entropy at 298.15 K (vibrations below 60 cm^-1 counted as 60): 449.4 J/(mol K)
Rotational constants (GHz): 1.473, 0.707, 0.597

**CN(C)[C@H](C=O)/C=C\CCl, C7H12ClNO**

22
CN(C)[C@H](C=O)/C=C\CCl
H -0.135 1.226 -2.079
C 2.595 -0.105 1.267
H 2.296 -0.976 0.696
H -2.143 -1.690 -1.107
H 3.150 -0.428 2.143
C -0.955 1.413 -1.371
H 0.597 -0.641 -0.519
N -1.349 0.204 -0.660
Cl 3.764 0.815 0.255
C 1.451 0.769 1.646
H -1.811 1.792 -1.926
H 1.662 1.537 2.379
H -0.556 1.340 1.515
C -1.805 -0.791 -1.620
C -0.707 -1.547 0.896
H -1.012 -1.076 -2.328
H -1.710 -1.449 1.347
H -2.643 -0.388 -2.184
C -0.241 -0.327 0.120
H -0.632 2.178 -0.670
O -0.032 -2.534 1.054
C 0.216 0.676 1.146

Frequencies (harmonic, cm-1): 17, 30, 77, 99, 162, 170, 232, 253, 271, 302, 323, 398, 432, 443, 506, 550, 576, 699, 801, 891, 935, 967, 1004, 1023, 1067, 1077, 1087, 1113, 1127, 1182, 1201, 1239, 1267, 1286, 1295, 1310, 1338, 1391, 1429, 1448, 1477, 1492, 1503, 1507, 1508, 1519, 1702, 1777, 2941, 2957, 2961, 2969, 3082, 3091, 3107, 3129, 3139, 3161, 3172, 3186
Zero-point energy: 114.9 kcal/mol
Entropy at 298.15 K (vibrations below 60 cm^-1 counted as 60): 448.8 J/(mol K)
Rotational constants (GHz): 1.542, 0.631, 0.526

**CC(=O)COCSC(=O)c1nnsn1, C6H7N3O3S2**

21
CC(=O)COCSC(=O)c1nnsn1
O 0.488 0.582 -0.904
H -3.286 0.205 -0.243
C -0.325 -2.277 -0.416
H -0.868 -2.370 1.639
H 1.722 -1.771 -0.554
N 2.743 3.894 -0.103
H -1.759 -0.188 -1.086
H 1.408 -3.098 0.563
O -2.119 -1.074 0.756
H 1.324 -3.377 -1.199
S 1.662 4.797 0.780
O -1.052 -2.466 -1.362
C -0.826 -1.610 0.858
S -1.522 1.562 0.524
C -2.227 0.003 -0.122
C 0.904 2.707 0.034
C 0.069 1.495 -0.235
N 2.187 2.779 -0.439
H -0.101 -0.854 1.176
C 1.125 -2.671 -0.399
N 0.454 3.733 0.730

Frequencies (harmonic, cm-1): 26, 36, 52, 85, 92, 109, 125, 171, 188, 227, 255, 305, 344, 419, 424, 461, 478, 542, 573, 607, 611, 627, 691, 763, 805, 826, 869, 886, 912, 944, 977, 1001, 1030, 1103, 1157, 1218, 1222, 1283, 1326, 1338, 1345, 1386, 1404, 1454, 1470, 1475, 1484, 1487, 1729, 1793, 3023, 3044, 3088, 3090, 3117, 3163, 3164
Zero-point energy: 88.4 kcal/mol
Entropy at 298.15 K (vibrations below 60 cm^-1 counted as 60): 504.4 J/(mol K)
Rotational constants (GHz): 1.208, 0.283, 0.244